Computed geometry and vibrations (gas phase, Å, at the energy minimum):

CP(C)C[C@@H](N)Oc1ccccc1, C10H16NOP

Frequencies (harmonic, cm-1): 36, 44, 61, 105, 164, 168, 198, 208, 224, 243, 260, 286, 334, 366, 387, 420, 467, 518, 569, 619, 622, 691, 705, 717, 731, 764, 798, 815, 835, 836, 875, 899, 907, 920, 941, 968, 978, 994, 997, 1016, 1047, 1103, 1150, 1170, 1171, 1196, 1256, 1271, 1313, 1316, 1328, 1335, 1360, 1374, 1444, 1454, 1467, 1468, 1477, 1483, 1490, 1532, 1633, 1651, 1668, 3024, 3026, 3041, 3056, 3100, 3110, 3112, 3128, 3142, 3182, 3189, 3201, 3211, 3220, 3506, 3602
Zero-point energy: 6.676 eV
Entropy at 298.15 K (vibrations below 60 cm^-1 counted as 60): 490.5 J/(mol K)
Rotational constants (GHz): 1.186, 0.421, 0.377

29
CP(C)C[C@@H](N)Oc1ccccc1 C10H16NOP
H 0.07 1.68 -2.29
C -2.01 -2.84 1.66
O 1.02 -0.99 -0.49
H 0.52 4.15 -1.40
H -2.78 -3.33 2.24
H -0.79 1.03 -0.90
P 1.28 2.14 -0.26
H -0.70 3.59 -0.24
H -3.36 -2.19 0.13
C -1.35 -1.56 -0.28
C 0.77 -0.24 -1.70
H 1.05 0.63 1.63
C -0.03 -1.57 0.16
H 0.76 4.43 0.32
C 0.30 -2.22 1.35
H 2.40 -1.00 -2.61
H -0.41 1.61 1.45
H 1.33 -2.22 1.67
H 0.08 -0.81 -2.32
N 1.99 -0.09 -2.42
H 2.66 0.45 -1.88
H -1.64 -1.06 -1.19
C 0.37 3.73 -0.41
C 0.19 1.13 -1.36
H -0.42 -3.34 3.02
H 1.06 2.32 2.14
C -2.33 -2.20 0.48
C -0.69 -2.85 2.10
C 0.68 1.62 1.40

CP(C)C[C@@H](N)S(C)(=O)=O, C5H14NO2PS

Frequencies (harmonic, cm-1): 37, 62, 86, 113, 175, 188, 192, 212, 223, 225, 273, 286, 295, 319, 356, 422, 442, 501, 530, 680, 695, 731, 741, 800, 820, 835, 874, 919, 942, 962, 970, 972, 1001, 1131, 1155, 1169, 1232, 1280, 1320, 1333, 1336, 1355, 1365, 1376, 1454, 1460, 1467, 1470, 1471, 1477, 1482, 1645, 2978, 3025, 3028, 3032, 3068, 3095, 3116, 3116, 3125, 3130, 3174, 3185, 3501, 3595
Zero-point energy: 5.395 eV
Entropy at 298.15 K (vibrations below 60 cm^-1 counted as 60): 476.7 J/(mol K)
Rotational constants (GHz): 1.887, 0.505, 0.499

24
CP(C)C[C@@H](N)S(C)(=O)=O C5H14NO2PS
C -0.32 -0.14 -0.25
N -0.15 0.69 2.05
H -2.37 1.34 -3.03
C -1.97 0.57 -2.37
H -0.22 -2.79 1.13
C 0.60 0.19 0.91
H 1.42 0.84 0.57
P -1.05 1.38 -1.00
S 1.53 -1.24 1.47
H -2.81 0.01 -1.96
O 2.27 -0.82 2.63
H 0.23 -0.71 -1.01
H -1.33 -0.10 -2.94
C 0.41 1.98 -1.94
H -0.76 1.44 1.75
H -1.15 -0.76 0.11
H 0.48 1.04 2.76
C 0.31 -2.40 2.00
H 0.86 -3.20 2.49
H 0.87 1.19 -2.53
H 1.15 2.39 -1.26
H 0.10 2.78 -2.61
O 2.23 -1.78 0.33
H -0.35 -1.90 2.69

CP(C)C[C@@H](N)[SiH3], C4H14NPSi

Frequencies (harmonic, cm-1): 50, 80, 116, 164, 184, 192, 215, 237, 259, 287, 290, 314, 422, 600, 632, 683, 724, 732, 771, 788, 830, 870, 901, 932, 940, 960, 962, 965, 983, 1097, 1150, 1218, 1252, 1316, 1327, 1334, 1354, 1443, 1466, 1470, 1477, 1482, 1654, 2237, 2240, 2260, 2938, 3006, 3021, 3025, 3071, 3110, 3112, 3124, 3129, 3479, 3576
Zero-point energy: 4.739 eV
Entropy at 298.15 K (vibrations below 60 cm^-1 counted as 60): 430.8 J/(mol K)
Rotational constants (GHz): 3.151, 0.812, 0.795

21
CP(C)C[C@@H](N)[SiH3] C4H14NPSi
C 1.02 -0.93 -0.24
H -2.65 1.31 0.43
H 1.45 -0.25 -0.99
H 0.11 -2.50 -2.32
H 2.81 -1.36 0.69
H 0.78 2.11 -1.23
N 1.87 -1.09 0.95
H 1.94 -0.22 1.45
H -0.74 -1.01 0.99
H -2.27 0.97 2.13
H -2.19 2.63 1.53
C -2.01 1.59 1.27
H 0.01 -3.49 -0.12
C -0.34 -0.38 0.19
H -0.98 1.96 -1.41
Si 0.80 -2.63 -1.02
P -0.24 1.35 0.85
H -1.05 -0.40 -0.64
C -0.18 2.27 -0.74
H -0.27 3.34 -0.54
H 2.13 -3.25 -1.24

CP(C)C[C@@H](N)c1ccc(C#N)cc1, C11H15N2P

Frequencies (harmonic, cm-1): 28, 40, 44, 77, 118, 135, 169, 191, 208, 221, 236, 266, 288, 296, 314, 367, 409, 467, 493, 528, 556, 568, 654, 679, 712, 730, 735, 773, 793, 822, 836, 854, 868, 878, 910, 938, 965, 976, 992, 1000, 1039, 1102, 1123, 1160, 1193, 1215, 1221, 1232, 1273, 1316, 1320, 1332, 1337, 1375, 1397, 1443, 1450, 1466, 1470, 1477, 1481, 1544, 1613, 1654, 1661, 2280, 2962, 3019, 3023, 3027, 3081, 3112, 3115, 3125, 3130, 3176, 3200, 3207, 3214, 3491, 3581
Zero-point energy: 6.495 eV
Entropy at 298.15 K (vibrations below 60 cm^-1 counted as 60): 516.6 J/(mol K)
Rotational constants (GHz): 1.597, 0.236, 0.230

29
CP(C)C[C@@H](N)c1ccc(C#N)cc1 C11H15N2P
H 1.69 2.64 2.33
C -1.94 -1.26 -0.07
P 2.42 0.38 1.70
C -0.91 -0.13 -1.93
H 3.35 0.60 -0.54
H 0.01 0.14 1.79
H -0.03 0.25 -2.43
H 3.12 2.12 3.24
H -1.84 -1.76 0.88
C 3.28 1.25 0.33
H 0.70 -2.90 0.05
C 2.16 1.80 2.83
H 2.76 2.17 0.04
C -2.15 0.01 -2.54
C -3.29 -0.49 -1.91
C -4.57 -0.35 -2.53
C -0.79 -0.76 -0.70
H -4.07 -1.51 -0.19
H 0.48 1.24 0.49
H -2.24 0.50 -3.50
H 1.53 1.49 3.66
N -5.61 -0.24 -3.03
H 4.29 1.51 0.64
N 0.67 -2.12 0.70
C 0.56 -0.86 -0.02
H 1.32 -0.74 -0.81
C 0.72 0.29 0.97
H 1.54 -2.14 1.23
C -3.18 -1.13 -0.67

CS(=O)(=O)[C@@H](N)CC1CCC1, C7H15NO2S

Frequencies (harmonic, cm-1): 42, 52, 78, 108, 160, 187, 206, 221, 279, 313, 322, 342, 382, 439, 443, 516, 531, 625, 693, 769, 790, 815, 868, 889, 913, 938, 951, 961, 968, 983, 998, 1052, 1102, 1137, 1152, 1179, 1202, 1210, 1257, 1260, 1262, 1270, 1282, 1300, 1326, 1347, 1352, 1361, 1393, 1411, 1462, 1463, 1483, 1488, 1493, 1518, 1665, 3013, 3040, 3049, 3052, 3063, 3070, 3071, 3086, 3115, 3116, 3135, 3165, 3178, 3503, 3596
Zero-point energy: 6.104 eV
Entropy at 298.15 K (vibrations below 60 cm^-1 counted as 60): 459.6 J/(mol K)
Rotational constants (GHz): 2.061, 0.477, 0.465

26
CS(=O)(=O)[C@@H](N)CC1CCC1 C7H15NO2S
C 0.28 0.33 0.10
C -1.41 1.99 1.24
C 0.42 -1.11 -0.37
C -2.88 1.65 0.88
H -3.42 1.28 1.76
H -1.09 -0.11 1.70
C -2.34 0.48 0.03
H -2.18 0.79 -1.01
S 1.68 -1.27 -1.66
H 1.39 -1.73 1.32
H 3.93 -0.76 -1.73
O 1.91 -2.68 -1.84
H -1.19 2.32 2.25
H -3.47 2.41 0.39
O 1.28 -0.46 -2.78
H 1.12 0.59 0.75
N 0.62 -2.01 0.73
H 0.32 0.99 -0.77
H -1.00 2.71 0.53
C -1.03 0.55 0.83
H 3.03 0.49 -0.82
H 0.80 -2.95 0.40
H -2.90 -0.46 0.03
C 3.16 -0.58 -0.98
H -0.47 -1.40 -0.93
H 3.42 -1.09 -0.06

CS(=O)(=O)[C@@H](N)CCCl, C4H10ClNO2S

Frequencies (harmonic, cm-1): 36, 56, 104, 163, 178, 212, 239, 301, 307, 339, 365, 408, 480, 514, 551, 691, 735, 782, 844, 893, 954, 968, 981, 1002, 1068, 1146, 1157, 1180, 1219, 1262, 1311, 1341, 1350, 1366, 1388, 1424, 1460, 1465, 1479, 1488, 1671, 3050, 3064, 3081, 3102, 3111, 3166, 3173, 3181, 3494, 3584
Zero-point energy: 4.146 eV
Entropy at 298.15 K (vibrations below 60 cm^-1 counted as 60): 429.4 J/(mol K)
Rotational constants (GHz): 2.153, 0.632, 0.594

19
CS(=O)(=O)[C@@H](N)CCCl C4H10ClNO2S
H -0.26 -1.18 -1.41
H -2.32 -0.54 -0.27
C -0.46 -0.09 0.41
H -0.42 -2.79 0.55
C 0.30 -1.04 -0.49
H 0.97 -3.10 -0.52
H 1.54 2.11 0.73
N -1.81 -0.55 0.61
O -0.94 1.46 -1.67
C 1.16 2.16 -0.28
S -0.51 1.58 -0.30
H 1.76 1.58 -0.97
O -1.27 2.39 0.61
H 1.27 -0.63 -0.76
H -2.30 0.07 1.25
Cl 1.62 -2.25 1.57
H 1.11 3.20 -0.61
H 0.04 0.02 1.37
C 0.51 -2.39 0.17